Distorted molecules, calculated positions (Å) and forces (kcal/mol/Å, ±0.2). Atoms in the order of the SMILES, hydrogens last

**OCC[C@H]1O[C@@H]1Cc1ccccc1**

Energy above the relaxed shape: 168.8 kcal/mol

atom  x (Å)   y (Å)   z (Å)   Fx (kcal/mol/Å)  Fy (kcal/mol/Å)  Fz (kcal/mol/Å)
O1    -3.901  -0.146  -1.816  35.5             62.5             66.1
C2    -2.619  -0.601  -2.155  -34.5            -102.1           -64.8
C3    -1.617  0.453   -2.289  74.0             -60.8            -115.1
C4    -1.220  1.092   -1.129  52.0             75.7             86.0
O5    -2.303  1.288   -0.019  -27.0            43.1             -49.7
C6    -1.234  0.477   0.150   93.4             114.1            82.6
C7    -0.229  1.189   1.370   5.5              -179.8           -68.0
C8    0.987   0.274   1.486   102.9            116.2            -133.4
C9    1.224   -0.918  1.959   -255.5           -6.1             133.9
C10   2.218   -1.680  2.009   259.8            -155.8           -26.7
C11   3.489   -1.387  1.244   -352.3           202.1            19.9
C12   3.302   -0.098  0.648   167.1            -95.9            -37.8
C13   2.242   0.602   0.651   -196.0           98.1             45.1
H14   -3.579  0.507   -1.018  -43.2            -43.8            -51.7
H15   -2.744  -1.306  -3.162  9.0              52.2             46.0
H16   -2.316  -1.416  -1.490  7.0              8.2              11.9
H17   -0.523  -0.110  -2.778  -67.7            34.2             34.5
H18   -1.845  1.129   -3.083  -10.6            12.9             -11.5
H19   -0.454  1.966   -1.127  -40.9            -31.6            -10.6
H20   -1.506  -0.406  0.449   -18.3            -124.5           21.4
H21   -0.190  2.164   1.219   19.7             96.0             -16.9
H22   -0.705  0.907   2.211   -55.8            -3.0             67.7
H23   0.300   -1.323  2.694   45.1             18.2             -40.8
H24   2.329   -2.662  2.594   -21.1            39.0             -18.7
H25   4.208   -1.886  1.350   242.8            -161.6           23.8
H26   4.119   0.273   0.003   -5.2             -3.3             10.4
H27   2.121   1.559   0.144   14.0             -4.2             -3.7

**N#CC[C@H](Cl)CC(F)F**

Energy above the relaxed shape: 6.4 kcal/mol

atom  x (Å)   y (Å)   z (Å)   Fx (kcal/mol/Å)  Fy (kcal/mol/Å)  Fz (kcal/mol/Å)
N1    -3.168  -0.837  -0.049  -0.9             -0.5             -0.7
C2    -2.335  -0.294  0.539   1.1              0.6              0.6
C3    -1.249  0.376   1.255   -0.1             -0.3             1.2
C4    0.114   -0.085  0.744   -2.5             1.0              0.1
Cl5   1.360   0.703   1.764   0.2              -0.1             0.0
C6    0.335   0.262   -0.715  24.6             3.8              6.5
C7    1.708   -0.240  -1.212  -125.4           -53.0            -72.2
F8    1.738   0.043   -2.568  12.9             3.3              22.0
F9    1.647   -1.628  -1.158  14.1             19.7             7.9
H10   -1.347  1.454   1.128   0.0              0.1              -0.1
H11   -1.338  0.157   2.318   -0.2             0.1              -0.4
H12   0.231   -1.154  0.902   0.1              0.1              -0.1
H13   0.317   1.343   -0.851  -1.9             1.1              1.1
H14   -0.467  -0.178  -1.312  7.0              -2.6             -2.5
H15   2.521   0.106   -0.742  71.0             26.8             36.6

**CC[C@H](O)C(=O)CS**

Energy above the relaxed shape: 73.1 kcal/mol

atom  x (Å)   y (Å)   z (Å)   Fx (kcal/mol/Å)  Fy (kcal/mol/Å)  Fz (kcal/mol/Å)
C1    -0.042  0.239   -1.914  5.3              -104.6           -209.0
C2    0.299   1.121   -0.968  94.0             155.5            145.0
C3    1.046   0.380   0.255   -68.0            100.7            63.8
O4    2.202   -0.102  -0.087  79.3             -112.8           -22.1
C5    0.112   -0.627  0.901   -24.7            -51.3            -18.5
O6    0.456   -1.814  0.932   -5.1             39.8             7.3
C7    -1.366  -0.210  1.292   164.6            78.9             113.0
S8    -2.068  -1.034  2.614   14.9             -94.7            2.8
H9    0.903   -0.479  -2.297  -55.6            42.7             27.4
H10   -0.411  0.720   -2.920  19.6             -13.7            39.1
H11   -0.855  -0.407  -1.718  -17.8            -21.5            16.7
H12   1.120   1.958   -1.267  -37.4            -49.1            5.2
H13   -0.479  1.825   -0.548  7.0              -26.9            -9.1
H14   1.344   1.201   1.082   -35.2            -27.2            -30.8
H15   2.218   -1.106  0.162   -2.4             56.1             -16.3
H16   -1.076  0.868   1.725   -24.5            -41.3            -22.0
H17   -1.912  -0.052  0.520   -81.3            16.1             -119.9
H18   -1.426  -2.340  2.129   -32.6            53.2             27.6

**C#CC[C@H]1NC(=O)[C@@H]1CN**

Energy above the relaxed shape: 25.0 kcal/mol

atom  x (Å)   y (Å)   z (Å)   Fx (kcal/mol/Å)  Fy (kcal/mol/Å)  Fz (kcal/mol/Å)
C1    -0.237  3.459   -0.195  -19.6            57.1             -49.6
C2    0.045   2.601   0.538   34.0             -119.7           97.3
C3    0.431   1.414   1.443   -9.1             24.1             -54.9
C4    0.606   0.134   0.603   -32.9            -15.4            59.8
N5    0.760   -1.126  1.428   23.0             38.9             0.6
C6    -0.242  -1.780  0.826   -35.9            -81.7            7.8
O7    -0.625  -2.978  0.877   24.2             72.9             -6.3
C8    -0.674  -0.546  0.066   -40.4            24.3             -12.8
C9    -0.730  -0.786  -1.472  -9.3             106.4            40.4
N10   0.443   -1.446  -1.884  -0.2             -70.1            34.1
H11   -0.514  4.211   -0.846  -6.7             21.9             -17.8
H12   1.260   1.712   2.034   32.1             1.4              0.8
H13   -0.274  1.221   2.199   -35.7            -2.5             13.7
H14   1.368   0.190   -0.093  31.7             6.3              -35.4
H15   1.604   -1.427  1.875   1.6              -11.9            4.4
H16   -1.661  -0.074  0.490   41.6             -19.9            -20.7
H17   -1.709  -1.172  -1.606  -17.5            -22.7            -20.2
H18   -0.723  0.299   -1.933  -3.1             -46.0            15.5
H19   0.459   -1.395  -2.862  9.4              -8.2             -36.8
H20   0.325   -2.476  -1.589  12.7             44.8             -20.1

**CS(=O)(=O)CC(=O)OCF**

Energy above the relaxed shape: 23.8 kcal/mol

atom  x (Å)   y (Å)   z (Å)   Fx (kcal/mol/Å)  Fy (kcal/mol/Å)  Fz (kcal/mol/Å)
C1    -0.262  -2.408  0.538   121.3            -97.7            37.6
S2    1.032   -1.225  0.878   -48.1            19.3             3.5
O3    0.501   -0.416  1.916   -5.0             14.5             26.3
O4    2.326   -1.758  0.996   27.6             -30.8            0.5
C5    1.069   -0.200  -0.527  -7.4             -5.2             -57.0
C6    -0.188  0.620   -0.661  20.9             10.1             23.0
O7    -1.252  0.154   -0.902  -19.3            1.4              -7.1
O8    0.063   1.934   -0.344  4.2              -13.7            -7.1
C9    -1.031  2.780   -0.320  -17.0            -33.1            -82.2
F10   -1.360  3.101   -1.744  11.4             -9.9             63.8
H11   0.162   -3.030  -0.344  -24.8            17.1             34.5
H12   -0.178  -3.072  1.585   -13.8            37.3             -66.9
H13   -1.160  -1.980  0.348   -58.7            30.6             -8.1
H14   1.125   -0.856  -1.442  3.7              14.8             20.4
H15   1.951   0.412   -0.450  6.9              3.1              1.9
H16   -0.706  3.663   0.125   2.2              31.6             16.2
H17   -1.889  2.244   0.073   -4.3             10.5             0.6

**O=C1N[C@H](C(F)F)[C@@H]1F**

Energy above the relaxed shape: 6.1 kcal/mol

atom  x (Å)   y (Å)   z (Å)   Fx (kcal/mol/Å)  Fy (kcal/mol/Å)  Fz (kcal/mol/Å)
O1    1.575   2.103   1.167   -19.8            -20.3            -12.7
C2    0.914   1.307   0.540   3.9              27.3             0.5
N3    -0.439  1.213   0.193   48.7             -7.2             12.9
C4    -0.274  -0.042  -0.510  -41.5            1.8              -66.1
C5    -1.003  -1.197  0.101   21.5             4.6              73.9
F6    -2.310  -0.901  0.216   -14.5            5.0              -8.9
F7    -0.873  -2.284  -0.641  2.6              -16.1            -13.2
C8    1.213   0.052   -0.312  8.9              -10.7            41.7
F9    1.712   -0.995  0.430   4.9              -0.4             -2.1
H10   -1.173  1.858   0.339   -19.8            7.3              0.7
H11   -0.601  -0.042  -1.597  8.2              6.4              24.5
H12   -0.647  -1.384  1.173   -6.7             -0.9             -34.8
H13   1.859   0.209   -1.146  3.6              3.2              -16.2

**C=CC(O)(O)CS**

Energy above the relaxed shape: 18.5 kcal/mol

atom  x (Å)   y (Å)   z (Å)   Fx (kcal/mol/Å)  Fy (kcal/mol/Å)  Fz (kcal/mol/Å)
C1    -0.038  0.196   -2.366  94.1             47.4             61.3
C2    0.535   0.503   -1.135  -88.3            -31.6            -67.9
C3    -0.204  0.169   0.114   16.2             -28.9            41.0
O4    -1.412  -0.534  -0.131  37.7             53.6             -76.8
O5    -0.408  1.346   0.921   -16.5            -3.6             -25.3
C6    0.737   -0.794  0.957   -1.8             85.7             41.6
S7    -0.056  -1.352  2.474   -18.8            32.3             31.3
H8    -0.875  -0.373  -2.486  -48.8            -27.5            -3.6
H9    0.548   0.527   -3.203  -3.5             -2.4             -12.3
H10   1.422   1.053   -1.087  25.6             16.1             7.1
H11   -1.689  -0.919  0.647   -17.2            -28.8            66.7
H12   -1.042  1.920   0.425   19.0             -17.9            12.9
H13   0.954   -1.652  0.418   11.2             -34.8            -25.6
H14   1.668   -0.243  1.303   -22.5            -15.5            -21.3
H15   -0.332  -0.073  3.117   13.6             -44.2            -29.2

**CS(=O)(=O)[C@](N)(C#N)CB(O)O**

Energy above the relaxed shape: 13.1 kcal/mol

atom  x (Å)   y (Å)   z (Å)   Fx (kcal/mol/Å)  Fy (kcal/mol/Å)  Fz (kcal/mol/Å)
C1    1.432   2.310   -0.332  17.8             -0.4             -9.6
S2    0.837   0.709   -0.782  128.3            -35.2            -6.3
O3    -0.253  0.826   -1.649  -50.6            5.4              -32.9
O4    2.011   -0.117  -1.223  -62.4            40.3             26.4
C5    0.227   0.026   0.730   -12.8            -40.0            28.3
N6    -0.843  0.882   1.187   -3.5             7.9              34.5
C7    1.330   -0.035  1.737   -113.8           7.8              -106.8
N8    2.141   0.019   2.496   98.9             2.2              93.4
C9    -0.220  -1.467  0.404   4.5              39.6             0.0
B10   -1.341  -1.557  -0.716  -20.2            22.4             49.0
O11   -1.211  -2.254  -1.818  -14.1            -14.4            -38.0
O12   -2.566  -0.996  -0.364  4.7              -8.1             -17.7
H13   2.320   2.220   0.337   -21.9            0.9              -8.2
H14   0.585   2.863   0.061   4.7              2.3              4.6
H15   1.770   2.731   -1.296  -5.0             -2.7             9.9
H16   -1.044  0.734   2.198   9.0              2.9              -26.8
H17   -1.698  0.676   0.688   0.0              -3.4             -4.3
H18   -0.610  -1.838  1.346   0.4              -4.9             2.2
H19   0.697   -1.951  0.145   9.6              -17.5            -3.5
H20   -0.324  -2.486  -2.041  15.6             -5.8             -3.5
H21   -3.228  -1.080  -1.071  10.7             0.8              9.2